## Calculated geometry (gas phase, Å, at the energy minimum)

47
C16H24N4OS2
H -1.8076 -5.5241 -0.1447
H -0.4055 -1.8839 -1.4401
H 0.9564 2.1320 0.7737
C -0.8477 -5.2207 0.2661
C 1.9177 2.4889 -1.8167
N -1.3268 -2.4340 3.6578
C 0.1709 0.1322 0.3591
H -0.3125 -6.1213 0.5597
H 2.7399 1.8617 -3.7556
C 0.9495 -0.4807 1.5469
N -1.2272 3.5100 -0.8134
C -0.5987 2.1848 -0.7168
H -0.8381 -0.2944 0.3592
H -2.0963 3.5230 -0.2928
H 2.5353 1.6880 -1.4162
H -0.0266 0.4975 4.2551
C -0.5742 -2.2431 2.5409
H -1.6887 -1.2966 5.4255
C 2.3021 2.7487 -3.3074
H -0.6492 1.8045 1.4211
H -0.2728 -4.6939 -0.4925
H -1.8436 4.5996 -2.5409
N 0.5463 -1.7753 -1.1015
H 1.6159 0.2759 1.9644
H 2.0885 3.3834 -1.2165
S 0.3043 0.4732 -2.5456
H -2.1788 2.8453 -2.6392
C -0.3401 -0.4537 3.8590
H 3.0006 3.5765 -3.3943
C 0.0620 -1.0246 2.6175
C -1.1860 -1.3433 4.4773
C -1.0900 -4.3889 1.4991
C 0.4199 2.1697 -1.8718
C 0.8177 -0.3436 -0.9614
N -0.4987 -3.1679 1.4984
H 0.4610 4.2093 -2.2610
H 0.0136 -2.8647 0.6759
H -1.3580 1.4516 -1.0198
C -1.4819 3.6095 -2.2774
H 1.5903 -1.2847 1.1766
H -1.8402 -3.2867 3.8107
C -0.0001 1.6509 0.5558
H 1.8996 -0.2265 -0.8817
C -0.0515 3.3573 -2.7123
O -1.7696 -4.8010 2.4315
S 0.7741 3.1476 -4.2935
H 1.1452 -2.1675 -1.8186

Structure: CC(=O)Nc1[nH]ccc1C[C@H]1C[C@H]2NC[C@@H]3SCC[C@@]23S[C@@H]1N

18
C6H8N2O2
C -1.7338 1.2989 -1.7743
H 0.8157 -0.6518 -1.7860
N 0.0296 -0.0503 -1.6044
H 2.9963 -1.2011 2.1908
C 1.3957 -0.9951 0.8194
H -2.5238 1.9037 -2.1837
C -1.4289 1.1088 -0.4030
H 1.7400 -2.4208 2.3506
O 1.9053 -1.4208 -0.2088
C 1.9216 -1.3610 2.1823
H -2.9584 1.6755 0.5930
H -0.7008 0.4270 -3.5471
N 0.3147 -0.1741 0.8108
H 1.4618 -0.7888 2.9846
O -2.0081 1.6611 0.7161
C -0.8161 0.5616 -2.4880
H -0.0678 0.1519 1.6811
C -0.3428 0.2753 -0.3333

Structure: CC(=O)Nc1[nH]ccc1O

16
C5H5ClFN3O
H -1.6538 0.2974 3.1628
N 1.6683 -0.2408 -0.4288
C 1.7330 0.3962 -2.4419
N 2.4997 -0.0911 -1.4796
H 1.9820 -0.6017 0.4562
F -0.6359 1.0203 -2.6902
H -1.5459 0.4043 -0.1497
Cl 2.3423 0.7575 -3.9877
O 0.5124 -0.7479 1.9373
C 0.4120 0.5585 -2.0093
C -1.8167 -0.3286 2.2888
C 0.4028 0.1364 -0.7008
N -0.6562 0.0887 0.1937
C -0.5477 -0.3566 1.4828
H -2.0247 -1.3378 2.6355
H -2.6716 0.0450 1.7308

Structure: CC(=O)Nc1[nH]nc(Cl)c1F

30
C8H9F3N8O2
C -1.3809 -1.1864 1.3814
N 2.4817 -0.2357 -0.4485
C -1.4573 0.1245 0.9620
O 0.4852 2.2169 -1.7432
N -2.7469 0.3739 0.6041
H 0.8720 -4.0811 3.6814
H 1.0647 1.7155 -3.6730
H 2.0974 2.9111 -2.8524
H 0.6069 -1.5300 1.6680
N 0.7303 0.8335 0.1018
N -3.4626 -0.6942 0.7871
H 0.9447 -4.8627 2.1079
C -0.4118 -3.2437 2.2240
C 0.2407 3.6819 -3.5660
C 0.8842 -3.9003 2.6084
H -0.0469 1.4457 1.9041
N -2.6374 -1.6489 1.2540
C -0.4252 1.1945 0.9141
F 0.7657 4.0524 -4.7355
H -0.8689 2.0833 0.4723
N 2.2238 0.6277 -1.4639
N -0.3060 -1.9389 1.8204
H -2.9454 -2.5791 1.4939
C 1.1376 1.2657 -1.0945
H 1.7539 -3.2990 2.3560
C 1.0761 2.5637 -2.9921
N 1.6043 -0.1235 0.4877
O -1.4861 -3.8172 2.2798
F -1.0170 3.3055 -3.7750
F 0.2231 4.7448 -2.7642

Structure: CC(=O)Nc1[nH]nnc1Cn1nnnc1OCC(F)(F)F